**Calculated enthalpies of homolysis (gas phase, 298.15 K, ±2 kJ/mol)**

C=Cc1cc(C(C)=O)n[nH]1:

bond: radicals formed; enthalpy of homolysis (kJ/mol)
C-C: C=Cc1cc([C]=O)n[nH]1 + [CH3]; 366.6
C-H: [CH2]C(=O)c1cc(C=C)[nH]n1 + [H]; 401.3
N-H: C=CC1=CC(C(C)=O)=N[N]1 + [H]; 425.0
C-C: C=Cc1c[c]n[nH]1 + C[C]=O; 436.6
C-H: C=[C]c1cc(C(C)=O)n[nH]1 + [H]; 440.3
C-H: [CH]=Cc1cc(C(C)=O)n[nH]1 + [H]; 470.7
C-H: C=Cc1[c]c(C(C)=O)n[nH]1 + [H]; 510.9
C-C: [CH]=C + CC(=O)c1c[c][nH]n1; 518.8

NCc1nc[nH]n1:

C-N: [NH2] + [CH2]c1nc[nH]n1; 320.8
C-H: N[CH]c1nc[nH]n1 + [H]; 342.1
N-H: [NH]Cc1nc[nH]n1 + [H]; 421.6
C-C: [CH2]N + [c]1nc[nH]n1; 436.3
N-H: NCC1=N[N]C=N1 + [H]; 444.1
C-H: NCc1n[c][nH]n1 + [H]; 493.4